# Computed geometry and vibrations (isolated molecules, Å, at the energy minimum)

## CC(=O)c1ccc2cccnc2c1, C11H9NO

22
CC(=O)c1ccc2cccnc2c1
C -2.389 -0.925 2.605
C -0.882 -0.939 2.584
O -0.244 -1.301 3.553
C -0.177 -0.495 1.343
C 1.242 -0.526 1.335
C 1.937 -0.127 0.228
C 1.251 0.322 -0.930
C 1.915 0.744 -2.103
C 1.171 1.157 -3.174
C -0.239 1.149 -3.070
N -0.898 0.768 -1.999
C -0.164 0.353 -0.928
C -0.862 -0.063 0.231
H -2.725 -1.278 3.575
H -2.765 0.082 2.430
H -2.789 -1.567 1.821
H 1.747 -0.872 2.225
H 3.019 -0.150 0.218
H 2.996 0.733 -2.139
H 1.637 1.486 -4.091
H -0.839 1.474 -3.911
H -1.941 -0.025 0.198

Vibrational wavenumbers, cm⁻¹: 52, 86, 166, 168, 187, 230, 322, 368, 403, 458, 471, 486, 532, 588, 592, 619, 677, 680, 783, 783, 804, 859, 902, 921, 956, 970, 972, 996, 1006, 1049, 1049, 1086, 1144, 1156, 1207, 1241, 1273, 1309, 1357, 1380, 1399, 1421, 1474, 1478, 1482, 1488, 1540, 1611, 1643, 1668, 1743, 3049, 3120, 3166, 3167, 3179, 3183, 3210, 3210, 3215
Zero-point energy: 4.695 eV
Entropy at 298.15 K (vibrations below 60 cm^-1 counted as 60): 418.2 J/(mol K)
Rotational constants (GHz): 2.146, 0.501, 0.407

## CC(C)(C)c1ccc2ccc(Br)cc2n1, C13H14BrN

29
CC(C)(C)c1ccc2ccc(Br)cc2n1
C -2.022 -2.473 -0.539
C -0.628 -1.892 -0.750
C -0.364 -1.755 -2.252
C 0.408 -2.839 -0.139
C -0.464 -0.521 -0.104
C -1.510 0.106 0.622
C -1.302 1.339 1.181
C -0.048 1.965 1.030
C 0.261 3.233 1.578
C 1.503 3.785 1.406
C 2.477 3.073 0.671
Br 4.182 3.857 0.462
C 2.220 1.848 0.121
C 0.939 1.266 0.294
N 0.717 0.045 -0.259
H -2.243 -2.621 0.519
H -2.082 -3.445 -1.028
H -2.796 -1.837 -0.970
H 0.632 -1.356 -2.428
H -1.091 -1.087 -2.716
H -0.444 -2.732 -2.732
H 0.251 -2.946 0.936
H 0.325 -3.825 -0.597
H 1.414 -2.457 -0.302
H -2.464 -0.384 0.734
H -2.086 1.836 1.737
H -0.496 3.764 2.141
H 1.749 4.749 1.825
H 2.964 1.304 -0.442

Vibrational wavenumbers, cm⁻¹: 28, 70, 96, 110, 196, 216, 240, 251, 252, 280, 311, 329, 333, 339, 392, 401, 435, 479, 496, 513, 600, 608, 631, 665, 702, 788, 789, 819, 839, 859, 904, 928, 950, 957, 962, 965, 973, 993, 1052, 1052, 1078, 1144, 1159, 1170, 1221, 1246, 1258, 1267, 1303, 1332, 1351, 1393, 1397, 1412, 1426, 1439, 1475, 1483, 1496, 1498, 1506, 1514, 1529, 1538, 1594, 1637, 1658, 3028, 3030, 3033, 3101, 3103, 3106, 3111, 3132, 3135, 3178, 3181, 3215, 3217, 3227
Zero-point energy: 6.455 eV
Entropy at 298.15 K (vibrations below 60 cm^-1 counted as 60): 488.9 J/(mol K)
Rotational constants (GHz): 1.116, 0.197, 0.174

## CC(C)(C)c1ccc2ccc(C#N)cc2n1, C14H14N2

30
CC(C)(C)c1ccc2ccc(C#N)cc2n1
C 1.511 -0.308 -2.528
C 1.882 -0.717 -1.108
C 2.107 -2.233 -1.064
C 3.173 0.003 -0.701
C 0.780 -0.351 -0.128
C 0.945 -0.652 1.258
C -0.038 -0.327 2.146
C -1.212 0.308 1.675
C -2.282 0.682 2.521
C -3.394 1.292 2.007
C -3.472 1.550 0.615
C -4.643 2.191 0.090
N -5.594 2.709 -0.320
C -2.444 1.196 -0.230
C -1.292 0.567 0.289
N -0.300 0.235 -0.590
H 1.346 0.766 -2.598
H 2.323 -0.583 -3.202
H 0.600 -0.804 -2.856
H 2.892 -2.508 -1.770
H 1.198 -2.766 -1.340
H 2.415 -2.569 -0.074
H 3.503 -0.284 0.297
H 3.033 1.084 -0.717
H 3.970 -0.249 -1.402
H 1.848 -1.137 1.597
H 0.066 -0.546 3.201
H -2.210 0.479 3.581
H -4.216 1.582 2.644
H -2.495 1.389 -1.292

Vibrational wavenumbers, cm⁻¹: 33, 77, 91, 107, 182, 192, 213, 234, 265, 270, 294, 323, 343, 382, 389, 401, 402, 480, 486, 492, 508, 564, 635, 641, 650, 701, 713, 790, 798, 824, 847, 866, 926, 950, 959, 963, 966, 974, 980, 999, 1047, 1050, 1124, 1160, 1169, 1181, 1224, 1245, 1255, 1275, 1304, 1338, 1379, 1400, 1405, 1412, 1431, 1450, 1481, 1484, 1488, 1490, 1506, 1512, 1524, 1548, 1596, 1653, 1667, 2280, 3031, 3033, 3042, 3108, 3110, 3112, 3115, 3120, 3133, 3180, 3186, 3207, 3214, 3215
Zero-point energy: 6.682 eV
Entropy at 298.15 K (vibrations below 60 cm^-1 counted as 60): 489.3 J/(mol K)
Rotational constants (GHz): 1.246, 0.288, 0.246

## CC(C)(C)c1ccc2ccc(C(N)=O)cc2n1, C14H16N2O

33
CC(C)(C)c1ccc2ccc(C(N)=O)cc2n1
C 0.858 0.004 3.053
C -0.326 0.828 2.561
C -0.054 2.311 2.840
C -1.588 0.389 3.312
C -0.544 0.636 1.067
C -1.614 1.324 0.422
C -1.820 1.158 -0.916
C -0.962 0.302 -1.647
C -1.099 0.060 -3.034
C -0.235 -0.783 -3.680
C 0.814 -1.412 -2.968
C 1.715 -2.318 -3.748
N 2.911 -2.627 -3.170
O 1.383 -2.770 -4.829
C 0.959 -1.197 -1.617
C 0.073 -0.337 -0.929
N 0.266 -0.164 0.413
H 0.700 -1.058 2.875
H 0.984 0.166 4.124
H 1.776 0.291 2.544
H -0.890 2.941 2.539
H 0.836 2.646 2.307
H 0.111 2.459 3.908
H -2.457 0.981 3.028
H -1.437 0.510 4.386
H -1.810 -0.659 3.114
H -2.259 1.973 0.996
H -2.626 1.669 -1.426
H -1.898 0.549 -3.576
H -0.329 -0.992 -4.735
H 3.286 -2.049 -2.443
H 3.557 -3.139 -3.743
H 1.720 -1.692 -1.029

Vibrational wavenumbers, cm⁻¹: 32, 46, 84, 90, 115, 195, 202, 223, 239, 259, 268, 293, 321, 344, 346, 350, 381, 393, 417, 472, 481, 500, 513, 540, 586, 615, 633, 656, 702, 718, 765, 793, 806, 832, 845, 872, 923, 949, 958, 963, 964, 965, 991, 1000, 1047, 1050, 1092, 1113, 1146, 1157, 1167, 1224, 1245, 1252, 1277, 1297, 1334, 1369, 1393, 1400, 1405, 1417, 1430, 1449, 1483, 1483, 1488, 1490, 1506, 1511, 1524, 1550, 1601, 1627, 1652, 1668, 1755, 3030, 3032, 3040, 3107, 3109, 3111, 3114, 3118, 3132, 3178, 3179, 3194, 3205, 3216, 3602, 3736
Zero-point energy: 7.461 eV
Entropy at 298.15 K (vibrations below 60 cm^-1 counted as 60): 517.8 J/(mol K)
Rotational constants (GHz): 1.094, 0.240, 0.207